# Geometry, computed (isolated molecules, Å, at the energy minimum)

## CSC[C@@H](N)S(C)(=O)=O, C4H11NO2S2

Rotational constants (GHz): 2.297, 0.651, 0.626

20
CSC[C@@H](N)S(C)(=O)=O
S 0.3590 -1.3918 1.2039
O 1.1634 -2.2067 0.3385
H -1.6031 -2.3338 0.2887
H 1.3968 2.7926 -2.7683
S -0.4535 1.6246 -1.8988
H 1.8219 2.0980 -1.2007
C -1.2657 -2.0750 1.2878
H 1.7643 1.0634 -2.6505
H -0.9188 1.8792 0.7488
O 0.7942 -1.1196 2.5450
H -1.4248 -0.2885 -0.9655
H -1.1687 -2.9697 1.8981
H 0.2040 -0.6616 -1.5637
H -0.2891 1.2130 2.1165
H 1.1959 0.5459 0.3682
C 0.1522 0.2057 0.4074
C 1.3089 1.9097 -2.1406
H -1.9204 -1.3499 1.7615
C -0.3916 0.0571 -1.0035
N -0.7250 1.0075 1.2273

## FC=S, CHFS

Rotational constants (GHz): 73.093, 6.154, 5.676

4
FC=S
C 0.0597 0.0399 0.0327
S -1.5019 0.3385 -0.0508
F 0.6333 -1.0424 -0.4894
H 0.8089 0.6640 0.5074

## O=C(O)CCC(=O)/C=C\B(O)O, C6H9BO5

Rotational constants (GHz): 2.120, 0.406, 0.374

21
O=C(O)CCC(=O)/C=C\B(O)O
H 1.3933 -1.2004 1.3573
O -1.5691 -2.3190 -2.8052
O 1.9617 0.2797 4.0948
O 1.7740 -1.1622 2.2521
H 2.4418 -0.4731 4.4466
H 0.6019 2.0810 2.8410
C 0.1575 1.3822 0.9666
C -1.6350 -1.2100 -2.0472
B 1.5148 0.0264 2.8299
C 0.1425 0.4113 -0.1518
O 0.6103 -0.7155 -0.0972
O -2.4357 -1.0703 -1.1600
C 0.7147 1.2251 2.1820
C -0.4876 0.9094 -1.4315
H -1.4605 1.3382 -1.1881
H -0.3461 2.3157 0.7396
H 0.3251 -0.6842 -2.6509
H 0.1325 1.7290 -1.8036
H -0.9568 0.2312 -3.4238
C -0.6225 -0.1813 -2.4712
H -2.2569 -2.9131 -2.4794

## O=C(N/C=N\c1cccnn1)c1n[nH]c(Br)c1[N+](=O)[O-], C9H6BrN7O3

Rotational constants (GHz): 0.593, 0.115, 0.098

26
O=C(N/C=N\c1cccnn1)c1n[nH]c(Br)c1[N+](=O)[O-]
C 3.5881 -0.3809 -0.2503
N 0.0966 0.1490 0.9703
H -5.9647 0.3030 -0.3377
C -4.8862 0.2467 -0.3238
C 3.8365 -0.2422 -1.5974
C -0.7836 0.3026 2.0078
C -4.1653 0.0761 -1.5104
H -0.3053 0.0714 0.0358
Br 5.3323 -0.5719 -2.6250
H -4.6614 -0.0019 -2.4673
C 1.4597 0.1414 1.1796
O 4.0691 -1.6628 1.5618
O 5.6855 -0.5637 0.6007
C -4.1691 0.3366 0.8393
H -4.6224 0.4685 1.8097
N 4.5149 -0.9031 0.7201
H 2.5035 0.3770 -3.1106
N -2.8445 -0.0020 -1.5576
O 1.9896 0.2674 2.2583
N -2.0657 0.3496 1.9504
N -2.1475 0.0863 -0.4225
C 2.2392 -0.0073 -0.0766
N 1.7003 0.3395 -1.2396
N 2.6773 0.1801 -2.1403
H -0.3078 0.3890 2.9763
C -2.7691 0.2516 0.7491

## C#C[SiH2]CCF, C4H7FSi

Rotational constants (GHz): 4.867, 1.397, 1.145

13
C#C[SiH2]CCF
H -0.7293 1.3694 -2.1047
H 1.4062 0.4602 1.5965
C -0.1670 -2.3625 -1.7037
C -0.4451 0.9548 0.5952
F -0.1088 0.5078 2.9065
H 1.5202 0.9942 -1.3367
Si 0.1068 0.6132 -1.1579
C 0.3486 0.1973 1.6294
H -1.5017 0.6949 0.6834
H 0.2455 -0.8798 1.5026
H -0.2648 -3.4063 -1.8804
H -0.3563 2.0278 0.7790
C -0.0543 -1.1710 -1.5091